## Calculated conformers (isolated molecules, atoms numbered as in the SMILES, hydrogens last, ±0.4 kJ/mol)

### C#CC[C@H](Cl)[C@@H]1CO1

conformer,shape,ΔE (kJ/mol)
1,C2-C3-C4-Cl5 -174°; C3-C4-C6-C7 -93°,0.0
2,C2-C3-C4-Cl5 -173°; C3-C4-C6-C7 140°,2.1
3,C2-C3-C4-Cl5 -70°; C3-C4-C6-C7 24°,3.8
4,C2-C3-C4-Cl5 68°; C3-C4-C6-C7 -89°,4.3
5,C2-C3-C4-Cl5 -64°; C3-C4-C6-C7 137°,6.6

### Nc1ccc(CSCc2cccs2)cc1

conformer,shape,ΔE (kJ/mol)
1,H16-N1-C2-C3 -156°; C4-C5-C6-S7 -123°; C5-C6-S7-C8 57°; C6-S7-C8-C9 59°; S7-C8-C9-C10 -130°,0.0
2,H16-N1-C2-C3 26°; C4-C5-C6-S7 110°; C5-C6-S7-C8 -55°; C6-S7-C8-C9 -64°; S7-C8-C9-C10 -29°,2.5
3,H16-N1-C2-C3 28°; C4-C5-C6-S7 -66°; C5-C6-S7-C8 -55°; C6-S7-C8-C9 -63°; S7-C8-C9-C10 -31°,2.5
4,H16-N1-C2-C3 -156°; C4-C5-C6-S7 67°; C5-C6-S7-C8 53°; C6-S7-C8-C9 62°; S7-C8-C9-C10 30°,2.6
5,H16-N1-C2-C3 -155°; C4-C5-C6-S7 119°; C5-C6-S7-C8 -51°; C6-S7-C8-C9 83°; S7-C8-C9-C10 -130°,6.4

### CC(C)[C@H]1CC[C@@H](S(N)(=O)=O)COC1

conformer,shape,ΔE (kJ/mol)
1,C1-C2-C4-C5 -170°; C6-C7-S8-N9 58°; C7-S8-N9-H28 -157°,0.0
2,C1-C2-C4-C5 -171°; C6-C7-S8-N9 -65°; C7-S8-N9-H28 120°,1.1
3,C1-C2-C4-C5 -57°; C6-C7-S8-N9 -70°; C7-S8-N9-H28 -109°,7.6
4,C1-C2-C4-C5 56°; C6-C7-S8-N9 -166°; C7-S8-N9-H28 -124°,7.9
5,C1-C2-C4-C5 180°; C6-C7-S8-N9 60°; C7-S8-N9-H28 -111°,8.2

### C=CCCC(OC)(OC)SC

conformer,shape,ΔE (kJ/mol)
1,C1-C2-C3-C4 113°; C2-C3-C4-C5 63°; C3-C4-C5-O6 -65°; C4-C5-O6-C7 -58°; C4-C5-O8-C9 178°,0.0
2,C1-C2-C3-C4 -117°; C2-C3-C4-C5 -179°; C3-C4-C5-O6 -56°; C4-C5-O6-C7 -55°; C4-C5-O8-C9 -172°,1.5
3,C1-C2-C3-C4 -117°; C2-C3-C4-C5 -176°; C3-C4-C5-O6 57°; C4-C5-O6-C7 54°; C4-C5-O8-C9 172°,2.1
4,C1-C2-C3-C4 117°; C2-C3-C4-C5 -111°; C3-C4-C5-O6 -178°; C4-C5-O6-C7 179°; C4-C5-O8-C9 -55°,3.8
5,C1-C2-C3-C4 0°; C2-C3-C4-C5 180°; C3-C4-C5-O6 -57°; C4-C5-O6-C7 -56°; C4-C5-O8-C9 56°,4.7